Isomers (computed, isolated molecules, 298.15 K):

C16H17N3O4S (±4 kJ/mol):

{"isomer": "CC(=O)c1ccc(CCO)c(S)c1OCC(=O)Nc1cncnc1", "enthalpy_above_the_lowest_of_these_kj_per_mol": 0}
{"isomer": "NS(=O)(=O)c1cc2c(c(NC(=O)c3cccc(NO)c3)c1)CCC2", "enthalpy_above_the_lowest_of_these_kj_per_mol": 50}

C16H15NS (±3 kJ/mol):

{"isomer": "CSc1cccc2cc(Cc3ccccc3)[nH]c12", "enthalpy_above_the_lowest_of_these_kj_per_mol": 0}
{"isomer": "CSc1cc2cccc(Cc3ccccc3)c2[nH]1", "enthalpy_above_the_lowest_of_these_kj_per_mol": 3}
{"isomer": "Cc1ccc(CSCc2ccc(C#N)cc2)cc1", "enthalpy_above_the_lowest_of_these_kj_per_mol": 32}

C11H23BN2O3 (±1.1 kJ/mol):

{"isomer": "CO[C@@H]1C[C@@H](CN)[C@H]2CNCCC[C@]21B(O)O", "enthalpy_above_the_lowest_of_these_kj_per_mol": 0}
{"isomer": "CO[C@@H]1C[C@@H](CN)[C@@H]2CNCCC[C@@]12B(O)O", "enthalpy_above_the_lowest_of_these_kj_per_mol": 2}
{"isomer": "CO[C@@H]1C[C@H](CN)[C@@H]2CNCCC[C@@]12B(O)O", "enthalpy_above_the_lowest_of_these_kj_per_mol": 16}
{"isomer": "CO[C@@H]1C[C@@H](CN)[C@@H]2CNCCC[C@]12B(O)O", "enthalpy_above_the_lowest_of_these_kj_per_mol": 22}